Computed reaction energies (isolated molecules, 298.15 K, ±0.6 kcal/mol)

| reaction | type | reaction enthalpy (kcal/mol) | ΔG (kcal/mol) |
| --- | --- | --- | --- |
| CN(CCl)C1CCC1N + Cl = CN(C)C1CCC1N + ClCl | reverse of the chlorination of a saturated carbon | 34.6 | 34.3 |
| CC(N)C(C)N(C)C = CN(C)C1CCC1N + [H][H] | reverse of the opening of the four-membered ring with hydrogen | 31.5 | 23.6 |
| CP(C)CO + O=C(O)CF = CP(C)COC(=O)CF + O | reverse of the hydrolysis of the C(=O)-O bond | -5.1 | -3.4 |
| CP(C)C(Cl)OC(=O)CF + Cl = CP(C)COC(=O)CF + ClCl | reverse of the chlorination of a saturated carbon | 28.5 | 28.0 |
| C#CCCSCCCC = C#CCCSCC1CC1 + [H][H] | reverse of the opening of the three-membered ring with hydrogen | 35.5 | 28.3 |
| C#CC(Cl)CSCC1CC1 + Cl = C#CCCSCC1CC1 + ClCl | reverse of the chlorination of a saturated carbon | 26.4 | 25.6 |
| COC(=O)C1CC1B(O)O + O = O=C(O)C1CC1B(O)O + CO | reverse of the esterification with methanol | 5.2 | 3.9 |
| OB(O)C1CC1 + O=C=O = O=C(O)C1CC1B(O)O | reverse of the loss of carbon dioxide | 0.9 | 12.4 |
| CCNC(S)Cl + Cl = CCNCS + ClCl | reverse of the chlorination of a saturated carbon | 31.6 | 31.1 |
| CC + CNCS = CCNCS + C | reverse of the exchange of groups with methane | -4.5 | -3.8 |
| CC(O)(O)CCCCCO = CC(=O)CCCCCO + O | reverse of the hydration of the carbonyl group | 2.9 | -7.7 |
| CCCCCC(C)=O + CO = CC(=O)CCCCCO + C | reverse of the exchange of groups with methane | -7.0 | -3.5 |
| CN + Cc1ccco1 = NCc1ccco1 + C | reverse of the exchange of groups with methane | -3.8 | -1.9 |
| NC(Cl)c1ccco1 + Cl = NCc1ccco1 + ClCl | reverse of the chlorination of a saturated carbon | 32.7 | 32.0 |